# Computed proton affinities (isolated molecules, 298.15 K, ±0.02 eV)

## COCC(N)C#N

{"ion_formed": "COCC([NH3+])C#N", "atom": "N", "proton_affinity_ev": 8.999}
{"ion_formed": "COCC(N)C#[NH+]", "atom": "N", "proton_affinity_ev": 8.388}

## CP(C)C(C)(N)C#N

{"ion_formed": "C[PH+](C)C(C)(N)C#N", "atom": "P", "proton_affinity_ev": 9.519}
{"ion_formed": "CP(C)C(C)([NH3+])C#N", "atom": "N", "proton_affinity_ev": 9.064}
{"ion_formed": "CP(C)C(C)(N)C#[NH+]", "atom": "N", "proton_affinity_ev": 8.502}

## CS(=O)(=O)CC(N)C#N

{"ion_formed": "CS(=O)(=O)CC([NH3+])C#N", "atom": "N", "proton_affinity_ev": 8.954}
{"ion_formed": "CS(=O)(=O)CC(N)C#[NH+]", "atom": "N", "proton_affinity_ev": 8.234}

## N#CC(N)(C#N)CCl

{"ion_formed": "N#CC([NH3+])(C#N)CCl", "atom": "N", "proton_affinity_ev": 8.102}
{"ion_formed": "N#CC(N)(C#[NH+])CCl", "atom": "N", "proton_affinity_ev": 7.715}

## N#CC(N)(C=O)CCF

{"ion_formed": "N#CC([NH3+])(C=O)CCF", "atom": "N", "proton_affinity_ev": 8.918}
{"ion_formed": "[NH+]#CC(N)(C=O)CCF", "atom": "N", "proton_affinity_ev": 8.070}
{"ion_formed": "N#CC(N)(C=[OH+])CCF", "atom": "O", "proton_affinity_ev": 7.790}

## N#CC(N)(CF)CF

{"ion_formed": "N#CC([NH3+])(CF)CF", "atom": "N", "proton_affinity_ev": 8.629}
{"ion_formed": "[NH+]#CC(N)(CF)CF", "atom": "N", "proton_affinity_ev": 8.114}

## N#CC(N)(N)CB(O)O

{"ion_formed": "N#CC(N)([NH3+])CB(O)O", "atom": "N", "proton_affinity_ev": 9.272}
{"ion_formed": "[NH+]#CC(N)(N)CB(O)O", "atom": "N", "proton_affinity_ev": 8.429}
{"ion_formed": "N#CC(N)(N)CB(O)[OH2+]", "atom": "O", "proton_affinity_ev": 8.064}

## N#CC(N)([SiH3])CN

{"ion_formed": "N#CC(N)([SiH3])C[NH3+]", "atom": "N", "proton_affinity_ev": 9.361}
{"ion_formed": "N#CC([NH3+])([SiH3])CN", "atom": "N", "proton_affinity_ev": 9.237}
{"ion_formed": "[NH+]#CC(N)([SiH3])CN", "atom": "N", "proton_affinity_ev": 8.508}